## Enthalpies of isomers (calculated, isolated molecules, 298.15 K, machine-learned potential, ±1.2 kJ/mol)

### C10H13NO

isomer: relative enthalpy (kJ/mol)
- NCc1cccc(/C=C/CO)c1: 0.0
- NCc1cccc(/C=C\CO)c1: 8.8

### C14H14N4O2

- c1ncc2cc(/N=N/[C@]34COCC[C@H]3CO4)ccc2n1: 0.0
- c1ncc2cc(/N=N/[C@]34COCC[C@@H]3CO4)ccc2n1: 67.9

### C13H17NO2

- CC(C)(C)[C@H]1NC(=O)[C@@H]1Oc1ccccc1: 0.0
- CC(C)(C)[C@H]1NC(=O)[C@H]1Oc1ccccc1: 6.0

### C15H18O3S

- O=C(O)c1ccccc1OC/C=C\[C@H]1CCCCS1: 0.0
- O=C(O)c1ccccc1OC/C=C/[C@H]1CCCCS1: 0.3